Calculated positions (Å), relaxed positions (Å), forces (eV/Å, ±0.009) and work on the way back, half of force times distance (eV), a distorted molecule. Atoms in the order of the SMILES, hydrogens last

CC(=O)CC[SiH2]N

atom x y z x0 y0 z0 Fx Fy Fz work
C1 1.97 -0.69 1.81 1.97 -0.69 1.81 0.00 0.01 0.00 0.00
C2 0.79 -0.25 0.99 0.79 -0.25 0.99 -0.09 -0.11 -0.05 0.00
O3 -0.33 -0.65 1.23 -0.33 -0.65 1.23 0.02 -0.01 0.02 0.00
C4 1.06 0.70 -0.15 1.06 0.70 -0.15 -3.23 -4.51 -2.04 0.00
C5 -0.21 1.18 -0.84 -0.21 1.18 -0.84 -0.08 -0.05 -0.05 0.00
Si6 -1.36 -0.19 -1.43 -1.36 -0.19 -1.43 0.02 0.02 0.00 0.00
N7 -2.74 -0.38 -0.44 -2.74 -0.38 -0.44 -0.02 -0.01 0.03 0.00
H8 2.52 0.17 2.19 2.52 0.17 2.19 0.01 0.02 0.01 0.00
H9 1.64 -1.31 2.64 1.64 -1.31 2.64 0.00 0.00 0.00 0.00
H10 2.65 -1.26 1.18 2.65 -1.26 1.18 0.00 0.00 0.00 0.00
H11 1.70 0.16 -0.86 1.70 0.16 -0.86 -0.06 -0.10 -0.03 0.00
H12 1.59 1.42 0.18 1.67 1.52 0.23 3.43 4.74 2.14 0.43
H13 0.06 1.80 -1.69 0.06 1.80 -1.69 0.00 0.00 0.01 0.00
H14 -0.78 1.82 -0.16 -0.78 1.82 -0.16 0.02 0.00 0.00 0.00
H15 -0.51 -1.40 -1.60 -0.51 -1.40 -1.60 0.00 0.00 0.00 0.00
H16 -1.89 0.15 -2.76 -1.89 0.15 -2.76 -0.01 0.00 -0.01 0.00
H17 -2.62 -0.71 0.51 -2.62 -0.71 0.51 0.00 0.01 -0.02 0.00
H18 -3.61 -0.67 -0.84 -3.61 -0.67 -0.84 0.01 0.00 0.00 0.00

Sum of the work: 0.43 eV. Energy above the relaxed shape: 0.36 eV